# Reaction thermochemistry (computed, isolated molecules, 298.15 K, machine-learned potential, ±4 kJ/mol)

| reaction | type | ΔH (kJ/mol) | Gibbs energy of reaction (kJ/mol) |
| --- | --- | --- | --- |
| ClC(OCOCC1CCC1)c1ccccc1 + Cl (hydrogen chloride) → c1ccc(COCOCC2CCC2)cc1 + ClCl (chlorine) | reverse of the chlorination of a saturated carbon | 125.9 | 122.7 |
| O=[N+]([O-])c1ccccc1COCOCC1CCC1 + O (water) → c1ccc(COCOCC2CCC2)cc1 + O[N+](=O)[O-] (nitric acid) | reverse of the nitration of the aromatic ring with nitric acid | 117.0 | 109.5 |
| CCCCCOCOCc1ccccc1 → c1ccc(COCOCC2CCC2)cc1 + [H][H] (hydrogen) | reverse of the opening of the four-membered ring with hydrogen | 139.5 | 111.4 |
| O=[N+]([O-])c1ccc(COCOCC2CCC2)cc1 + O (water) → c1ccc(COCOCC2CCC2)cc1 + O[N+](=O)[O-] (nitric acid) | reverse of the nitration of the aromatic ring with nitric acid | 128.6 | 121.0 |